Calculated conformers (gas phase, atoms numbered as in the SMILES, hydrogens last, ±0.1 kcal/mol)

N#CC/C=C(\c1ccc(F)cc1)C1CC1:

conformer,shape,energy above the lowest (kcal/mol)
1,C2-C3-C4-C5 -106°; C4-C5-C6-C7 51°; C4-C5-C13-C14 17°,0.00
2,C2-C3-C4-C5 104°; C4-C5-C6-C7 126°; C4-C5-C13-C14 100°,0.52
3,C2-C3-C4-C5 104°; C4-C5-C6-C7 -54°; C4-C5-C13-C14 -41°,1.06

O=C(Cc1ccncc1)O/N=C/F:

conformer,shape,energy above the lowest (kcal/mol)
1,O1-C2-C3-C4 -100°; C2-C3-C4-C5 -119°; O1-C2-O10-N11 -179°; C2-O10-N11-C12 -172°,0.00
2,O1-C2-C3-C4 92°; C2-C3-C4-C5 -64°; O1-C2-O10-N11 1°; C2-O10-N11-C12 -169°,0.11
3,O1-C2-C3-C4 94°; C2-C3-C4-C5 118°; O1-C2-O10-N11 2°; C2-O10-N11-C12 -167°,0.12

O=C(Cc1ccncc1)O/N=C\F:

conformer,shape,energy above the lowest (kcal/mol)
1,O1-C2-C3-C4 -92°; C2-C3-C4-C5 73°; O1-C2-O10-N11 2°; C2-O10-N11-C12 179°,0.00
2,O1-C2-C3-C4 -91°; C2-C3-C4-C5 66°; O1-C2-O10-N11 2°; C2-O10-N11-C12 178°,0.01
3,O1-C2-C3-C4 -26°; C2-C3-C4-C5 -109°; O1-C2-O10-N11 -2°; C2-O10-N11-C12 179°,0.38
4,O1-C2-C3-C4 -102°; C2-C3-C4-C5 53°; O1-C2-O10-N11 -180°; C2-O10-N11-C12 -176°,0.95

FC(F)(F)O[C@@H]1OC[C@@H]2OCC[C@@]23CC[C@H]13:

conformer,shape,energy above the lowest (kcal/mol)
1,F1-C2-O5-C6 176°; C2-O5-C6-O7 -92°,0.00
2,F1-C2-O5-C6 53°; C2-O5-C6-O7 -92°,0.22
3,F1-C2-O5-C6 57°; C2-O5-C6-O7 -87°; O5 on C6 axial; O10 on C9 equatorial; C12 on C13 axial; C14 on C13 equatorial; C15 on C16 equatorial,0.33

FC(F)(F)O[C@@H]1OC[C@@H]2OCC[C@]23CC[C@@H]13:

conformer,shape,energy above the lowest (kcal/mol)
1,F1-C2-O5-C6 -64°; C2-O5-C6-O7 -86°,0.00
2,F1-C2-O5-C6 63°; C2-O5-C6-O7 -138°,0.79
3,F1-C2-O5-C6 162°; C2-O5-C6-O7 39°,2.75

FC(F)(F)O[C@@H]1OC[C@@H]2OCC[C@]23CC[C@H]13:

conformer,shape,energy above the lowest (kcal/mol)
1,F1-C2-O5-C6 -67°; C2-O5-C6-O7 -92°,0.00
2,F1-C2-O5-C6 -55°; C2-O5-C6-O7 77°,5.11